A distorted molecule: calculated positions (bohr) and forces (hartree/bohr, ±0.00018); atoms in the order of the SMILES, hydrogens last

# C=C/C=C(/C)C(=O)CCO

Energy above the relaxed shape: 0.1109 hartree

atom x y z Fx Fy Fz
C1 -2.244 0.874 6.879 -0.0068 -0.0217 0.0531
C2 -1.851 0.819 4.349 0.1416 -0.0690 0.1301
C3 0.659 -0.237 3.402 -0.0357 0.0314 0.0208
C4 1.329 -0.139 0.962 0.1258 -0.0643 0.0676
C5 4.171 -1.207 0.393 -0.0782 -0.0433 0.0830
C6 -0.154 0.564 -0.986 0.0280 -0.0167 -0.0987
O7 -1.785 1.999 -0.717 -0.1040 0.0797 0.0092
C8 0.486 -0.336 -3.620 0.0127 -0.0566 -0.0302
C9 -1.370 0.424 -5.841 -0.0300 0.0290 0.1014
O10 -3.999 -0.498 -5.099 0.0685 -0.0308 -0.0805
H11 -4.133 1.315 7.913 0.0341 -0.0005 -0.0301
H12 -0.807 0.064 8.447 -0.0273 0.0218 -0.0467
H13 -3.062 1.272 3.165 -0.1129 0.0462 -0.1073
H14 2.003 -0.863 4.868 -0.0099 0.0031 -0.0103
H15 4.875 -1.645 2.438 -0.0014 0.0084 -0.0453
H16 3.987 -2.949 -0.659 0.0012 -0.0078 0.0012
H17 5.277 -0.066 -0.636 0.0410 0.0498 -0.0300
H18 2.520 -0.025 -4.133 -0.0170 0.0086 0.0049
H19 0.569 -2.541 -3.426 -0.0088 0.0341 -0.0079
H20 -0.784 -0.178 -7.554 0.0106 -0.0381 -0.0517
H21 -1.295 2.524 -6.074 -0.0102 -0.0129 0.0099
H22 -4.414 0.611 -3.883 -0.0213 0.0496 0.0577